Reaction enthalpies from bond strengths, calculated (isolated molecules, 298.15 K, bond dissociation enthalpies in kcal/mol, ±0.5 kcal/mol)

CON1CCC(C(N)=O)CC1 + C -> CN + CON1CCC(C=O)CC1: ΔH 29.6 kcal/mol
  broken: N-C in CON1CCC(C(N)=O)CC1 98.4, C-H in C 104.7
  formed: N-C in CN 84.2, C-H in CON1CCC(C=O)CC1 89.3